Reaction energies (computed, isolated molecules, 298.15 K, ±0.5 to 1 kcal/mol)

reaction                                                                                 type                                              heat of reaction (kcal/mol)  Gibbs energy of reaction (kcal/mol)  log10 K
OB(O)C(O)(O)Cc1ccc(F)cc1 + ClCl = OB(O)C(O)(O)C(Cl)c1ccc(F)cc1 + Cl                      chlorination of a saturated carbon                -28.9                        -28.0                                20.5
OB(O)C(O)(O)Cc1ccc(F)cc1 + ClCl = OB(O)C(O)(O)Cc1ccc(F)cc1Cl + Cl                        chlorination of the aromatic ring                 -28.2                        -27.7                                20.3
OB(O)C(O)(O)Cc1ccc(F)cc1 + O[N+](=O)[O-] = O=[N+]([O-])c1cc(CC(O)(O)B(O)O)ccc1F + O      nitration of the aromatic ring with nitric acid   -22.9                        -21.2                                15.5
OB(O)C(O)(O)Cc1ccc(F)cc1 + O[N+](=O)[O-] = O=[N+]([O-])c1cc(F)ccc1CC(O)(O)B(O)O + O      nitration of the aromatic ring with nitric acid   -27.3                        -25.0                                18.3
OB(O)CC(O)(O)S + C = CCB(O)O + OC(O)S                                                    exchange of groups with methane                   10.5                         7.3                                  -5.4
OB(O)CC(O)(O)S + C = CB(O)O + CC(O)(O)S                                                  exchange of groups with methane                   2.7                          -0.5                                 0.4
OB(O)CC(O)(O)S = OB(O)C=C(O)S + O                                                        loss of water                                     7.3                          -4.3                                 3.2
OB(O)CC(O)(O)S + ClCl = OB(O)C(Cl)C(O)(O)S + Cl                                          chlorination of a saturated carbon                -29.2                        -28.4                                20.8
OC(O)(Br)CCCl + ClCl = OC(O)(Br)CC(Cl)Cl + Cl                                            chlorination of a saturated carbon                -25.7                        -25.1                                18.4
OC(O)(Br)CCCl + C = CC(O)(O)Br + CCCl                                                    exchange of groups with methane                   3.6                          0.4                                  -0.3
OC(O)(Br)CCCl + ClCl = OC(O)(Br)C(Cl)CCl + Cl                                            chlorination of a saturated carbon                -23.6                        -23.3                                17.1
OC(O)(Br)COc1ccccc1 + ClCl = OC(O)(Br)COc1ccccc1Cl + Cl                                  chlorination of the aromatic ring                 -28.0                        -27.2                                20.0
OC(O)(Br)COc1ccccc1 = OC(O)=COc1ccccc1 + Br                                              loss of hydrogen bromide                          18.5                         6.9                                  -5.1
OC(O)(Br)COc1ccccc1 + O[N+](=O)[O-] = O=[N+]([O-])c1ccccc1OCC(O)(O)Br + O                nitration of the aromatic ring with nitric acid   -27.6                        -25.1                                18.4
OC(O)(Br)COc1ccccc1 + C = CCOc1ccccc1 + OC(O)Br                                          exchange of groups with methane                   8.0                          4.4                                  -3.2
OC(O)(CC1CC1)C1CC1 + ClCl = OC(O)(CC1CC1)C1CC1Cl + Cl                                    chlorination of a saturated carbon                -28.2                        -27.7                                20.3
OC(O)(CC1CC1)C1CC1 + C = CC(O)(O)C1CC1 + CC1CC1                                          exchange of groups with methane                   3.6                          1.3                                  -0.9
OC(O)(CC1CC1)C1CC1 + ClCl = OC(O)(CC1(Cl)CC1)C1CC1 + Cl                                  chlorination of a saturated carbon                -29.2                        -28.1                                20.6
OC(O)(CC1CC1)C1CC1 + C = CCC1CC1 + OC(O)C1CC1                                            exchange of groups with methane                   9.2                          6.4                                  -4.7
OC(O)(CC1CC1)c1ccc(C(F)(F)F)cc1 + ClCl = OC(O)(CC1CC1)c1ccc(C(F)(F)F)cc1Cl + Cl          chlorination of the aromatic ring                 -24.9                        -24.1                                17.6
OC(O)(CC1CC1)c1ccc(C(F)(F)F)cc1 + [H][H] = CCCCC(O)(O)c1ccc(C(F)(F)F)cc1                 opening of the three-membered ring with hydrogen  -35.2                        -27.8                                20.4
OC(O)(CC1CC1)c1ccc(C(F)(F)F)cc1 = OC(=CC1CC1)c1ccc(C(F)(F)F)cc1 + O                      loss of water                                     13.6                         1.8                                  -1.3
OC(O)(CC1CC1)c1ccc(C(F)(F)F)cc1 + C = Cc1ccc(C(O)(O)CC2CC2)cc1 + FC(F)F                  exchange of groups with methane                   5.6                          2.9                                  -2.1
OC(O)(CCCl)Oc1ccccc1 + ClCl = OC(O)(CC(Cl)Cl)Oc1ccccc1 + Cl                              chlorination of a saturated carbon                -26.3                        -25.7                                18.8
OC(O)(CCCl)Oc1ccccc1 + ClCl = OC(O)(CCCl)Oc1ccc(Cl)cc1 + Cl                              chlorination of the aromatic ring                 -29.1                        -28.6                                21.0
OC(O)(CCCl)Oc1ccccc1 = OC(=CCCl)Oc1ccccc1 + O                                            loss of water                                     20.7                         8.1                                  -6.0
OC(O)(CCCl)Oc1ccccc1 + ClCl = OC(O)(CCCl)Oc1cccc(Cl)c1 + Cl                              chlorination of the aromatic ring                 -28.6                        -28.1                                20.6
OC(O)(CCc1ccccc1)c1ccncc1 + ClCl = OC(O)(CC(Cl)c1ccccc1)c1ccncc1 + Cl                    chlorination of a saturated carbon                -29.5                        -28.8                                21.1
OC(O)(CCc1ccccc1)c1ccncc1 + O[N+](=O)[O-] = O=[N+]([O-])c1cccc(CCC(O)(O)c2ccncc2)c1 + O  nitration of the aromatic ring with nitric acid   -30.3                        -28.0                                20.5
OC(O)(CCc1ccccc1)c1ccncc1 + ClCl = OC(O)(CCc1ccccc1)c1ccncc1Cl + Cl                      chlorination of the aromatic ring                 -25.9                        -24.6                                18.0
OC(O)(CCc1ccccc1)c1ccncc1 + C = CC(O)(O)c1ccncc1 + CCc1ccccc1                            exchange of groups with methane                   3.9                          0.4                                  -0.3
OC(O)(CCl)C(F)F + C = CCCl + OC(O)C(F)F                                                  exchange of groups with methane                   6.1                          3.5                                  -2.6
OC(O)(CCl)C(F)F = OC(=CCl)C(F)F + O                                                      loss of water                                     16.7                         4.9                                  -3.6
OC(O)(CCl)C(F)F + ClCl = OC(O)(C(F)F)C(Cl)Cl + Cl                                        chlorination of a saturated carbon                -25.0                        -24.1                                17.7
OC(O)(CCl)C(F)F = OC(CCl)=C(F)F + O                                                      loss of water                                     25.9                         14.0                                 -10.3
OC(O)(CCl)Cc1ccc(F)cc1 = OC(=Cc1ccc(F)cc1)CCl + O                                        loss of water                                     17.2                         5.5                                  -4.0
OC(O)(CCl)Cc1ccc(F)cc1 + O[N+](=O)[O-] = O=[N+]([O-])c1cc(CC(O)(O)CCl)ccc1F + O          nitration of the aromatic ring with nitric acid   -23.0                        -21.4                                15.7
OC(O)(CCl)Cc1ccc(F)cc1 + C = CC(O)(O)Cc1ccc(F)cc1 + CCl                                  exchange of groups with methane                   3.2                          1.6                                  -1.2
OC(O)(CCl)Cc1ccc(F)cc1 + ClCl = OC(O)(Cc1ccc(F)cc1)C(Cl)Cl + Cl                          chlorination of a saturated carbon                -25.3                        -24.4                                17.9
OC(O)(CF)CC1CC1 = OC(=CC1CC1)CF + O                                                      loss of water                                     16.1                         3.9                                  -2.9
OC(O)(CF)CC1CC1 + ClCl = OC(O)(CF)C(Cl)C1CC1 + Cl                                        chlorination of a saturated carbon                -29.4                        -28.5                                20.9
OC(O)(CF)CC1CC1 + [H][H] = CCCCC(O)(O)CF                                                 opening of the three-membered ring with hydrogen  -34.6                        -27.1                                19.9
OC(O)(CF)CC1CC1 + ClCl = OC(O)(CC1CC1)C(F)Cl + Cl                                        chlorination of a saturated carbon                -30.2                        -29.4                                21.6
OC(O)(CF)CS + C = CC(O)(O)CF + CS                                                        exchange of groups with methane                   4.6                          2.2                                  -1.6
OC(O)(CF)CS + ClCl = OC(O)(CS)C(F)Cl + Cl                                                chlorination of a saturated carbon                -29.4                        -28.6                                21.0
OC(O)(CF)CS + C = CCF + OC(O)CS                                                          exchange of groups with methane                   5.3                          3.0                                  -2.2
OC(O)(CF)CS = OC(=CS)CF + O                                                              loss of water                                     15.3                         3.5                                  -2.5